**Torsional profiles of CC[C@@H](Br)S(C)(=O)=O (computed, isolated molecules, the rest relaxed at each angle, atoms numbered as in the SMILES, hydrogens last, ±0.1 kcal/mol)**

C1-C2-C3-Br4 angle (degrees): relative energy (kcal/mol)
- 0: 4.7
- 30: 2.6
- 60: 0.0
- 90: 1.2
- 120: 2.9
- 150: 1.5
- 180: 1.2
- 210: 4.2
- 240: 6.4
- 270: 3.0
- 300: 0.9
- 330: 2.4